A distorted molecule, calculated positions (Å) and forces (kJ/mol/Å, ±0.9). Atoms in the order of the SMILES, hydrogens last

## FCO/C=C/CCl

Energy above the relaxed shape: 118.2 kJ/mol

atom x y z Fx Fy Fz
F1 -1.841 -1.737 0.417 58.8 -90.3 -194.6
C2 -1.379 -0.782 1.211 -749.6 -30.9 581.1
O3 -1.534 0.480 0.802 144.3 56.7 -158.6
C4 -0.469 0.799 0.010 17.7 117.9 -58.9
C5 0.453 -0.029 -0.478 -0.1 0.1 -5.3
C6 1.568 0.497 -1.301 5.5 0.4 -1.7
Cl7 3.146 0.324 -0.446 -2.5 0.0 -0.4
H8 -2.321 -0.792 2.109 256.6 -8.6 -177.1
H9 -0.558 -1.031 1.773 255.9 -46.9 23.9
H10 -0.457 1.860 -0.195 9.5 0.2 -5.8
H11 0.416 -1.095 -0.303 5.8 1.7 -4.1
H12 1.448 1.555 -1.516 -0.5 -0.2 0.7
H13 1.686 -0.050 -2.231 -1.5 -0.1 0.7